Computed reaction enthalpies from bond strengths (isolated molecules, 298.15 K, bond dissociation enthalpies in kcal/mol, from a machine-learned potential, ±0.4 kcal/mol)

C=C(C)CS + water (O) -> C=C(C)C(O)S + hydrogen ([H][H]); broken C-H in C=C(C)CS 84.0, O-H in water (O) 118.6; formed C-O in C=C(C)C(O)S 80.0, H-H in hydrogen ([H][H]) 104.1; ΔH 202.6 - 184.1 = 18.5 kcal/mol

CC(C)(C)CS + ammonia (N) -> NCS + isobutane (CC(C)C); broken C-C in CC(C)(C)CS 81.1, N-H in ammonia (N) 107.2; formed C-N in NCS 81.1, C-H in isobutane (CC(C)C) 96.8; ΔH 188.3 - 177.9 = 10.4 kcal/mol